# Reaction enthalpies from bond strengths (calculated, gas phase, 298.15 K, bond dissociation enthalpies in kJ/mol, machine-learned potential, ±2 kJ/mol)

CC(C)CNC(=O)CCl + hydrogen sulfide, S → methanethiol, CS + CCCNC(=O)CCl
Broken: C-C in CC(C)CNC(=O)CCl 374, S-H in hydrogen sulfide, S 380
Formed: C-S in methanethiol, CS 311, C-H in CCCNC(=O)CCl 416
ΔH = 754 - 727 = 27 kJ/mol

C=CC1CCC(C=O)CC1 + hydrogen peroxide, OO → C=C(O)C1CCC(C=O)CC1 + water, O
Broken: C-H in C=CC1CCC(C=O)CC1 452, O-O in hydrogen peroxide, OO 210
Formed: C-O in C=C(O)C1CCC(C=O)CC1 458, H-O in water, O 496
ΔH = 662 - 954 = -292 kJ/mol

C=CCCC(=O)OC(C=C)CC(C)=O + hydrogen fluoride, F → C=CCCF + C=CC(CC(C)=O)OC=O
Broken: C-C in C=CCCC(=O)OC(C=C)CC(C)=O 390, F-H in hydrogen fluoride, F 570
Formed: C-F in C=CCCF 473, C-H in C=CC(CC(C)=O)OC=O 412
ΔH = 960 - 885 = 75 kJ/mol

CC(C)(Cc1ccccc1)CS(C)(=O)=O + water, O → CS(=O)(=O)CO + CC(C)Cc1ccccc1
Broken: C-C in CC(C)(Cc1ccccc1)CS(C)(=O)=O 376, O-H in water, O 496
Formed: C-O in CS(=O)(=O)CO 406, C-H in CC(C)Cc1ccccc1 405
ΔH = 872 - 811 = 61 kJ/mol